## Calculated heats of reaction (gas phase, 298.15 K, ±0.4 to 0.9 kcal/mol)

| reaction | reaction enthalpy (kcal/mol) | ΔG (kcal/mol) |
| --- | --- | --- |
| COC(C)CCBr + C ⇌ CCBr + COC(C)C | 3.7 | 1.4 |
| COC(C)CCBr + C ⇌ CBr + CCC(C)OC | 5.4 | 3.8 |
| NC1CC1CO + [H][H] ⇌ CC(CN)CO | -36.3 | -28.6 |
| NC1CC1CO ⇌ NC1CC1C=O + [H][H] | 15.5 | 6.0 |
| CC(=O)OCSCS + ClCl ⇌ CC(=O)OCSC(S)Cl + Cl | -24.6 | -24.3 |
| CC(=O)OCSCS + O ⇌ CC(=O)O + OCSCS | 3.7 | 1.4 |
| CS(=O)(=O)CNc1cccc([N+](=O)[O-])c1 + 3 [H][H] ⇌ CS(=O)(=O)CNc1cccc(N)c1 + 2 O | -110.5 | -107.4 |
| CS(=O)(=O)CNc1cccc([N+](=O)[O-])c1 + ClCl ⇌ CS(=O)(=O)CNc1cccc([N+](=O)[O-])c1Cl + Cl | -22.2 | -21.6 |
| C=CC(CN)OCC=CC#N + Cl ⇌ C=CC(CN)OCCC(Cl)C#N | -9.6 | 1.4 |
| C=CC(CN)OCC=CC#N + C ⇌ C=CCOC(C=C)CN + CC#N | 4.4 | 3.2 |
| Cc1cccnc1C1CC1 + ClCl ⇌ Cc1cccnc1C1CC1Cl + Cl | -28.8 | -28.2 |
| Cc1cccnc1C1CC1 + [H][H] ⇌ CCCc1ncccc1C | -34.4 | -26.9 |
| c1ncc2c(n1)CC2 + ClCl ⇌ Clc1ncnc2c1CC2 + Cl | -31.6 | -31.1 |
| c1ncc2c(n1)CC2 + ClCl ⇌ Clc1ncc2c(n1)CC2 + Cl | -29.7 | -29.2 |
| COCOC(=O)OCS + ClCl ⇌ COCOC(=O)OC(S)Cl + Cl | -24.7 | -24.1 |
| COCOC(=O)OCS + O ⇌ COCOC(=O)O + OCS | 3.1 | 1.3 |
| NCC(=O)NCC(F)(F)F + ClCl ⇌ NCC(=O)NC(Cl)C(F)(F)F + Cl | -26.2 | -25.5 |
| NCC(=O)NCC(F)(F)F + ClCl ⇌ NC(Cl)C(=O)NCC(F)(F)F + Cl | -30.1 | -29.5 |
| NCC(=O)CCC(N)=O + C ⇌ CC(N)=O + CCC(=O)CN | 4.8 | 0.9 |
| NCC(=O)CCC(N)=O + [H][H] ⇌ NCC(O)CCC(N)=O | -14.0 | -4.0 |
| N#Cc1ccc(C2CCO2)cc1 + ClCl ⇌ N#Cc1ccc(C2CCO2)c(Cl)c1 + Cl | -29.3 | -28.5 |
| N#Cc1ccc(C2CCO2)cc1 + O[N+](=O)[O-] ⇌ N#Cc1ccc(C2CCO2)c([N+](=O)[O-])c1 + O | -27.2 | -25.1 |
| C=CC(OC(C)=O)C(F)F + C ⇌ C=CC(C)OC(C)=O + FCF | 5.2 | 3.3 |
| C=CC(OC(C)=O)C(F)F + C=CC=C ⇌ CC(=O)OC(C(F)F)C1CC=CCC1 | -40.4 | -25.2 |